Calculated enthalpies of isomers (isolated molecules, 298.15 K)

**C15H14N2O (±0.03 eV)**

isomer: relative enthalpy (eV)
N#Cc1ccc(C[C@@H](O)c2ccc(N)cc2)cc1: 0.110
C=C(CO/C=C\c1ccncc1)c1ccncc1: 1.898
C=C[C@@H](OC/C=C/CC#N)c1ccc(C#N)cc1: 2.249
N#Cc1ccc([C@@H](N)COc2ccccc2)cc1: 0.664
N#Cc1ccc(C[C@@H](N)Oc2ccccc2)cc1: 0.415
Cc1ccc(C[C@@](O)(C#N)c2ccncc2)cc1: 0.513
N#Cc1ccc([C@@](N)(O)Cc2ccccc2)cc1: 0.000
Cc1ccc([C@@](O)(C#N)Cc2ccncc2)cc1: 0.485

**C11H19N3OSi (±0.011 eV)**

C[Si](C)(C)[C@@H]1CN[C@@H](Oc2cccnn2)C1: 0.017
C[Si](C)(C)[C@@H]1CN[C@H](Oc2cccnn2)C1: 0.000

**C8H10N2OS (±0.01 eV)**

C=C[C@@H]1CS[C@](C#N)(C(N)=O)C1: 0.000
C=C[C@@H]1CS[C@@](C#N)(C(N)=O)C1: 0.002

**C4H5F3O2 (±0.008 eV)**

OCO/C=C\C(F)(F)F: 0.118
OCO/C=C/C(F)(F)F: 0.000

**C7H9NO3 (±0.02 eV)**

C=CC[C@@](O)(C#N)OC(C)=O: 0.933
OC(O)(O)Cc1ccncc1: 0.000
C=CC[C@@](O)(C#N)CC(=O)O: 0.666
N[C@@](O)(C=O)Cc1ccco1: 1.155
C=C(C)[C@@](O)(C#N)CC(=O)O: 0.649
N[C@@](O)(CC=O)c1ccco1: 1.199
CC(=O)C[C@@](O)(C#N)CC=O: 1.011
N#C[C@@](O)(C[C@H]1CO1)[C@@H]1CO1: 3.245

**C8H14O4S (±0.01 eV)**

CC(=O)[C@@H]1CCC[C@@H](S(C)(=O)=O)O1: 0.058
CC(=O)[C@@H]1CCC[C@H](S(C)(=O)=O)O1: 0.000

**C13H20ClN3O4S2 (±0.014 eV)**

CC(C)[C@@H](OC(=O)[C@@H]1CCCS[C@@H]1Cl)S(=O)(=O)Nc1cn[nH]c1: 0.056
CC(C)[C@@H](OC(=O)[C@H]1CCCS[C@@H]1Cl)S(=O)(=O)Nc1cn[nH]c1: 0.045
CC(C)[C@@H](OC(=O)[C@H]1CCCS[C@H]1Cl)S(=O)(=O)Nc1cn[nH]c1: 0.000
CC(C)[C@@H](OC(=O)[C@@H]1CCCS[C@H]1Cl)S(=O)(=O)Nc1cn[nH]c1: 0.069

**C4H8O4 (±0.016 eV)**

O=C(CCO)OCO: 0.000
C[C@@H](CC(=O)O)OO: 2.039
COCCC(=O)OO: 2.768
COC(=O)[C@@H](C)OO: 2.571
COOCCC(=O)O: 2.538